Enthalpies of isomers, computed (isolated molecules, 298.15 K, ±0.2 kcal/mol)

C7H13NO:

isomer: relative enthalpy (kcal/mol)
C=C(/C=C/CO)N(C)C: 0.0
C=C(/C=C\CO)N(C)C: 0.1

C4H6F3NO3S:

C[S@@](=O)[C@H](NC(F)(F)F)C(=O)O: 0.0
C[S@@](=O)[C@@H](NC(F)(F)F)C(=O)O: 2.2